Calculated reaction enthalpies from bond strengths (isolated molecules, 298.15 K, bond dissociation enthalpies in kJ/mol, ±2 kJ/mol)

C=CC(OC=N)[N+](=O)[O-] + methane, C → C=CC(C)[N+](=O)[O-] + N=CO
Broken: C-O in C=CC(OC=N)[N+](=O)[O-] 274, C-H in methane, C 438
Formed: C-C in C=CC(C)[N+](=O)[O-] 316, O-H in N=CO 429
ΔH = 712 - 745 = -33 kJ/mol

CC1CC(C(C)C)C(=O)O1 + chlorine, ClCl → hydrogen chloride, Cl + CC1CC(C(C)CCl)C(=O)O1
Broken: H-C in CC1CC(C(C)C)C(=O)O1 424, Cl-Cl in chlorine, ClCl 242
Formed: H-Cl in hydrogen chloride, Cl 431, C-Cl in CC1CC(C(C)CCl)C(=O)O1 356
ΔH = 666 - 787 = -121 kJ/mol

CS(=O)(=O)c1cc(C2CC2)[nH]n1 + chloromethane, CCl → methane, C + O=S(=O)(CCl)c1cc(C2CC2)[nH]n1
Broken: H-C in CS(=O)(=O)c1cc(C2CC2)[nH]n1 439, C-Cl in chloromethane, CCl 350
Formed: H-C in methane, C 438, C-Cl in O=S(=O)(CCl)c1cc(C2CC2)[nH]n1 347
ΔH = 789 - 785 = 4 kJ/mol

C=Cc1cc(S(C)(=O)=O)on1 + hydrogen fluoride, F → C=CF + CS(=O)(=O)c1ccno1
Broken: C-C in C=Cc1cc(S(C)(=O)=O)on1 513, F-H in hydrogen fluoride, F 570
Formed: C-F in C=CF 519, C-H in CS(=O)(=O)c1ccno1 492
ΔH = 1083 - 1011 = 72 kJ/mol

NCCS(=O)(=O)NCC(=O)O + methane, C → CS(=O)(=O)CCN + glycine, NCC(=O)O
Broken: S-N in NCCS(=O)(=O)NCC(=O)O 323, C-H in methane, C 438
Formed: S-C in CS(=O)(=O)CCN 300, N-H in glycine, NCC(=O)O 422
ΔH = 761 - 722 = 39 kJ/mol

C=CCc1ccncc1 + chloromethane, CCl → propene, C=CC + ClCc1ccncc1
Broken: C-C in C=CCc1ccncc1 373, C-Cl in chloromethane, CCl 350
Formed: C-C in propene, C=CC 423, C-Cl in ClCc1ccncc1 299
ΔH = 723 - 722 = 1 kJ/mol